**Geometry of COc1ccccc1Oc1cnc(S(C)(=O)=O)nc1, C12H12N2O4S, computed (gas phase, Å, at the energy minimum)**

Rotational constants (GHz): 0.861, 0.165, 0.158

31
C12H12N2O4S
H 4.977 -2.411 0.376
C -1.706 0.213 -1.493
C 1.826 -0.430 -1.213
C 0.109 -0.881 0.369
S 3.475 -1.758 2.072
H 5.205 -0.703 0.863
O -0.391 -0.019 -1.860
C -4.349 0.737 -0.888
C 2.283 -1.236 0.836
C -4.037 -0.286 -1.770
O -0.951 1.946 -0.123
H -2.419 -1.339 -2.750
N 1.025 -1.288 1.245
H -0.926 -0.914 0.681
H -1.726 2.595 1.690
O 3.185 -3.117 2.410
H 5.742 -2.024 1.946
C -1.230 2.986 0.801
C -3.344 1.510 -0.307
C -2.702 -0.549 -2.070
H -4.818 -0.880 -2.220
H 2.159 -0.094 -2.186
H -5.380 0.946 -0.645
C 0.473 -0.430 -0.897
C -2.011 1.261 -0.613
C 5.008 -1.712 1.205
H -1.849 3.758 0.343
O 3.500 -0.751 3.090
H -0.268 3.403 1.074
H -3.608 2.306 0.373
N 2.747 -0.837 -0.339